# Calculated bonds broken and formed (isolated molecules, 298.15 K, bond dissociation enthalpies in kJ/mol, from a machine-learned potential, ±3 kJ/mol)

Nc1nc(=O)[nH]cc1-c1ccc([N+](=O)[O-])cc1 + Cl → Nc1nc(=O)[nH]cc1-c1ccc([N+](=O)[O-])cc1Cl + [H][H]; broken C-H in Nc1nc(=O)[nH]cc1-c1ccc([N+](=O)[O-])cc1 472.7, Cl-H in Cl 431.1; formed C-Cl in Nc1nc(=O)[nH]cc1-c1ccc([N+](=O)[O-])cc1Cl 396.5, H-H in [H][H] 435.4; ΔH 903.8 - 831.9 = 71.9 kJ/mol

CC(C)(C)C1CC(=O)N(C2CC2)C1 + S → CS + CC(C)C1CC(=O)N(C2CC2)C1; broken C-C in CC(C)(C)C1CC(=O)N(C2CC2)C1 363.1, S-H in S 380.5; formed C-S in CS 311.1, C-H in CC(C)C1CC(=O)N(C2CC2)C1 409.2; ΔH 743.6 - 720.3 = 23.3 kJ/mol